Reaction energies (computed, isolated molecules, 298.15 K, from a machine-learned potential, ±3 kJ/mol)

reaction	type	reaction enthalpy (kJ/mol)
CC(C)CC=NCC(N)=O ⇌ CC(C)CC=NCC#N + O	reverse of the addition of water to the C≡N bond	93.8
C#N + CCN=CCC(C)C ⇌ CC(C)CC=NCC#N + C	reverse of the exchange of groups with methane	-23.5